# Enthalpies of isomers of C8H6O2 (calculated, gas phase, 298.15 K, ±1.9 kJ/mol)

isomer: ΔH relative to the lowest isomer listed (kJ/mol)
Oc1cc2ccccc2o1: 0
C#Cc1ccc(C(C)=O)o1: 197
C#Cc1ccc([C@@H]2CO2)o1: 330